Conformers, calculated (gas phase, atoms numbered as in the SMILES, hydrogens last, machine-learned potential, ±0.1 kcal/mol)

CS[C@H](CCc1ccccc1)C(=O)O

conformer,shape,ΔE (kcal/mol)
1,C1-S2-C3-C4 57°; S2-C3-C4-C5 174°; C3-C4-C5-C6 -60°; C4-C5-C6-C7 -72°; S2-C3-C12-O13 90°,0.00
2,C1-S2-C3-C4 -152°; S2-C3-C4-C5 65°; C3-C4-C5-C6 55°; C4-C5-C6-C7 -104°; S2-C3-C12-O13 103°,0.24
3,C1-S2-C3-C4 -164°; S2-C3-C4-C5 178°; C3-C4-C5-C6 -61°; C4-C5-C6-C7 -77°; S2-C3-C12-O13 -94°,0.39
4,C1-S2-C3-C4 56°; S2-C3-C4-C5 172°; C3-C4-C5-C6 180°; C4-C5-C6-C7 -88°; S2-C3-C12-O13 89°,0.41
5,C1-S2-C3-C4 -166°; S2-C3-C4-C5 178°; C3-C4-C5-C6 179°; C4-C5-C6-C7 -80°; S2-C3-C12-O13 -92°,1.15

CS[C@H](COC(C)=O)C(=O)O

conformer,shape,ΔE (kcal/mol)
1,C1-S2-C3-C4 62°; S2-C3-C4-O5 176°; C3-C4-O5-C6 -80°; C4-O5-C6-C7 -180°; S2-C3-C9-O10 86°,0.00
2,C1-S2-C3-C4 51°; S2-C3-C4-O5 43°; C3-C4-O5-C6 70°; C4-O5-C6-C7 -176°; S2-C3-C9-O10 90°,0.05
3,C1-S2-C3-C4 -162°; S2-C3-C4-O5 -177°; C3-C4-O5-C6 -80°; C4-O5-C6-C7 180°; S2-C3-C9-O10 -94°,0.69
4,C1-S2-C3-C4 65°; S2-C3-C4-O5 61°; C3-C4-O5-C6 -105°; C4-O5-C6-C7 176°; S2-C3-C9-O10 147°,0.72
5,C1-S2-C3-C4 -88°; S2-C3-C4-O5 173°; C3-C4-O5-C6 -81°; C4-O5-C6-C7 -180°; S2-C3-C9-O10 82°,0.75

CS[C@H](C[N+](=O)[O-])C(=O)O

conformer,shape,ΔE (kcal/mol)
1,C1-S2-C3-C4 60°; S2-C3-C4-N5 173°; C3-C4-N5-O6 180°; S2-C3-C8-O9 91°; C3-C8-O10-H17 178°,0.00
2,C1-S2-C3-C4 54°; S2-C3-C4-N5 56°; C3-C4-N5-O6 61°; S2-C3-C8-O9 92°; C3-C8-O10-H17 177°,0.79
3,C1-S2-C3-C4 -147°; S2-C3-C4-N5 69°; C3-C4-N5-O6 41°; S2-C3-C8-O9 106°; C3-C8-O10-H17 177°,1.40
4,C1-S2-C3-C4 -159°; S2-C3-C4-N5 69°; C3-C4-N5-O6 -135°; S2-C3-C8-O9 -86°; C3-C8-O10-H17 -176°,2.06
5,C1-S2-C3-C4 60°; S2-C3-C4-N5 55°; C3-C4-N5-O6 -119°; S2-C3-C8-O9 147°; C3-C8-O10-H17 9°,2.18